## Computed tautomeric equilibria (gas phase, 298.15 K, machine-learned potential, ±0.4 kcal/mol)

tautomer A	tautomer B	ΔH (A to B) (kcal/mol)	ΔG (A to B) (kcal/mol)	B at equilibrium (%)
N=c1cc[nH]cc1	Nc1ccncc1	-15.7	-15.5	>99
CN(C)CSC=C(O)O	CN(C)CSCC(=O)O	-17.2	-17.3	>99